**Deprotonation enthalpies, computed (gas phase, 298.15 K, machine-learned potential, ±0.02 eV)**

**NCc1cocc1Cl**

ion formed: atom; deprotonation enthalpy (eV)
- [NH-]Cc1cocc1Cl: N; 16.963

**O=C(NCCl)NC[N+](=O)[O-]**

- O=C([N-]C[N+](=O)[O-])NCCl: N; 14.532
- O=C([N-]CCl)NC[N+](=O)[O-]: N; 14.553
- O=C(N[CH-][N+](=O)[O-])NCCl: C; 14.631

**N#CCCC=C=O**

- N#C[CH-]CC=C=O: C; 15.916

**CC#CCC(N)(C#N)CCl**

- CC#CCC([NH-])(C#N)CCl: N; 15.908

**OCc1ccc2ccc(C3CC3)nc2c1**

- [O-]Cc1ccc2ccc(C3CC3)nc2c1: O; 15.893